# Proton affinities, computed (isolated molecules, 298.15 K, machine-learned potential, ±1.9 kJ/mol)

## N#CC(=O)CC=O

| ion formed | atom | proton affinity (kJ/mol) |
| --- | --- | --- |
| N#CC(=O)CC=[OH+] | O | 759 |
| [NH+]#CC(=O)CC=O | N | 756 |

## N#CC(=O)CCC(=O)O

| ion formed | atom | proton affinity (kJ/mol) |
| --- | --- | --- |
| N#CC(=O)CCC(O)=[OH+] | O | 803 |
| [NH+]#CC(=O)CCC(=O)O | N | 773 |

## N#CCC(=O)C(F)(F)F

| ion formed | atom | proton affinity (kJ/mol) |
| --- | --- | --- |
| [NH+]#CCC(=O)C(F)(F)F | N | 751 |
| N#CCC(=[OH+])C(F)(F)F | O | 680 |

## N#CCC(=O)CB(O)O

| ion formed | atom | proton affinity (kJ/mol) |
| --- | --- | --- |
| N#CCC(=[OH+])CB(O)O | O | 801 |
| N#CCC(=O)CB(O)[OH2+] | O | 778 |

## N#CCC(=O)CC#N

| ion formed | atom | proton affinity (kJ/mol) |
| --- | --- | --- |
| N#CCC(=O)CC#[NH+] | N | 765 |
| N#CCC(=[OH+])CC#N | O | 720 |

## N#CCC(=O)CC=O

| ion formed | atom | proton affinity (kJ/mol) |
| --- | --- | --- |
| N#CCC(=[OH+])CC=O | O | 791 |
| N#CCC(=O)CC=[OH+] | O | 790 |
| [NH+]#CCC(=O)CC=O | N | 788 |

## N#CCC(=O)CCl

| ion formed | atom | proton affinity (kJ/mol) |
| --- | --- | --- |
| [NH+]#CCC(=O)CCl | N | 779 |
| N#CCC(=[OH+])CCl | O | 753 |

## N#CCC(=O)CO

| ion formed | atom | proton affinity (kJ/mol) |
| --- | --- | --- |
| [NH+]#CCC(=O)CO | N | 789 |
| N#CCC(=[OH+])CO | O | 776 |
| N#CCC(=O)C[OH2+] | O | 754 |

## N#CCCC(=O)Br

| ion formed | atom | proton affinity (kJ/mol) |
| --- | --- | --- |
| [NH+]#CCCC(=O)Br | N | 784 |
| N#CCCC(=[OH+])Br | O | 731 |

## NC(=O)CC(=O)C(N)=O

| ion formed | atom | proton affinity (kJ/mol) |
| --- | --- | --- |
| NC(=O)C(=O)CC(N)=[OH+] | O | 906 |

## NC(=O)CC(=O)S

| ion formed | atom | proton affinity (kJ/mol) |
| --- | --- | --- |
| NC(=[OH+])CC(=O)S | O | 880 |

## NC(=O)COC(F)(F)F

| ion formed | atom | proton affinity (kJ/mol) |
| --- | --- | --- |
| NC(=[OH+])COC(F)(F)F | O | 830 |